A relaxed molecule, computed positions (Å). Atoms in the order of the SMILES, hydrogens last

COCNC(=O)CN[N+](=O)[O-]

Positions:
C1 -0.872 -2.119 1.020
O2 0.503 -2.314 1.318
C3 1.350 -1.804 0.333
N4 1.348 -0.358 0.277
C5 0.619 0.331 -0.634
O6 0.002 -0.177 -1.551
C7 0.655 1.848 -0.482
N8 -0.544 2.463 -1.006
N9 -1.714 2.033 -0.380
O10 -1.604 1.594 0.753
O11 -2.742 2.186 -1.005
H12 -1.142 -1.062 1.046
H13 -1.115 -2.521 0.035
H14 -1.432 -2.651 1.783
H15 2.349 -2.145 0.592
H16 1.072 -2.156 -0.661
H17 1.685 0.137 1.084
H18 1.482 2.239 -1.073
H19 0.792 2.154 0.551
H20 -0.691 2.323 -1.998

Bonds of each atom but hydrogen, with their lengths:
C1: O2 1.420, H12 1.091, H13 1.091, H14 1.086
O2: C1 1.420, C3 1.396
C3: O2 1.396, N4 1.447, H15 1.087, H16 1.091
N4: C3 1.447, C5 1.355, H17 1.005
C5: N4 1.355, O6 1.216, C7 1.525
O6: C5 1.216
C7: C5 1.525, N8 1.446, H18 1.089, H19 1.086
N8: C7 1.446, N9 1.395, H20 1.013
N9: N8 1.395, O10 1.220, O11 1.213
O10: N9 1.220
O11: N9 1.213

Double bonds: C5=O6, N9=O10

Angles: C1–O2–C3 113°, O2–C3–N4 113°, C3–N4–C5 122°, N4–C5–O6 125°, N4–C5–C7 115°, O6–C5–C7 120°, C5–C7–N8 112°, C7–N8–N9 114°, N8–N9–O10 117°, N8–N9–O11 116°, O10–N9–O11 127°